Distorted molecules: calculated positions (Å) and forces (eV/Å, ±0.009); atoms in the order of the SMILES, hydrogens last

**Nc1ccc([C@](N)(O)CCC(=O)O)cc1**

Energy above the relaxed shape: 5.29 eV

29
positions, forces
N 2.31 -1.15 -4.02 -0.13 -7.53 10.77
C 1.32 -0.97 -2.83 1.72 3.28 -3.16
C 1.59 -1.50 -1.58 -6.40 2.96 0.92
C 0.56 -1.21 -0.52 1.66 0.46 -1.45
C -0.43 -0.26 -0.73 -0.45 0.33 1.19
C -1.44 0.20 0.38 2.94 0.71 1.14
N -1.47 -0.85 1.23 -2.96 -4.81 6.38
O -2.62 0.48 -0.11 -1.70 -0.02 -5.55
C -1.01 1.48 1.19 6.52 -2.59 -3.49
C 0.43 1.32 1.95 -4.68 0.02 -0.05
C 0.08 0.69 3.24 2.32 -2.92 5.13
O -0.85 0.57 3.99 -2.88 1.72 -2.07
O 1.16 0.07 3.89 3.72 2.94 -6.65
C -0.53 0.37 -1.93 -0.94 2.54 -4.70
C 0.35 0.14 -3.03 0.79 -5.75 8.61
H 2.31 -0.54 -4.67 0.26 5.92 -5.38
H 3.21 -1.40 -3.49 -1.80 0.94 -2.24
H 2.31 -2.10 -1.28 3.26 -2.67 0.59
H 0.63 -1.61 0.49 0.32 -0.22 -0.35
H -2.09 -0.68 2.21 2.20 -0.08 -3.25
H -1.96 -1.75 0.89 1.24 2.07 0.03
H -3.24 0.79 0.48 -1.82 1.05 2.39
H -1.66 1.78 1.86 -3.58 1.25 3.18
H -0.85 2.19 0.42 -0.14 1.03 -0.49
H 1.12 0.76 1.42 1.15 -1.37 -1.01
H 0.86 2.27 2.12 0.47 1.46 0.46
H 0.94 -0.37 4.63 -2.07 -1.99 3.88
H -1.41 1.11 -2.21 1.84 -1.46 1.13
H 0.26 0.47 -3.92 -0.86 2.73 -5.95

Bond to hydrogen, length, relaxed length, force on H away from its neighbour:
N1–H16 0.89 1.01 7.97
N1–H17 1.07 1.01 -2.83
C3–H18 0.98 1.08 4.19
C4–H19 1.09 1.08 -0.22
N7–H20 1.17 1.02 -3.89
N7–H21 1.08 1.01 -2.30
O8–H22 0.91 0.96 3.15
C9–H23 0.98 1.09 4.93
C9–H24 1.06 1.08 1.03
C10–H25 1.03 1.09 2.03
C10–H26 1.06 1.09 1.58
O13–H27 0.89 0.97 4.73
C14–H28 1.18 1.08 -2.55
C15–H29 0.95 1.08 6.58

**C=C/C=C\C(=O)c1ccc(C#N)cc1**

Energy above the relaxed shape: 0.60 eV

23
positions, forces
C 0.22 -2.05 -4.57 -0.49 -0.01 0.93
C -0.02 -1.37 -3.40 0.70 -1.48 -3.07
C 0.15 -1.99 -2.15 0.13 -1.15 1.28
C -0.08 -1.45 -0.93 0.63 -0.20 -1.00
C -0.49 -0.08 -0.71 -1.09 0.92 0.61
O -1.09 0.59 -1.55 0.50 -0.17 0.46
C -0.26 0.50 0.69 -1.38 1.52 -1.77
C -0.99 1.64 1.05 -0.86 0.17 0.03
C -0.80 2.24 2.31 -2.46 1.16 -2.18
C 0.12 1.74 3.15 2.34 -1.04 2.34
C 0.36 2.37 4.44 -1.13 -2.59 -5.42
N 0.56 2.83 5.44 0.98 2.33 4.95
C 0.90 0.62 2.80 0.10 0.32 0.21
C 0.67 0.06 1.55 3.04 -3.06 0.90
H 0.48 -3.12 -4.54 -0.02 0.72 0.03
H 0.07 -1.62 -5.57 0.15 -0.03 0.75
H -0.33 -0.37 -3.46 -0.36 1.16 0.13
H 0.51 -3.04 -2.15 -0.25 0.75 -0.13
H 0.17 -2.03 -0.08 0.06 -0.46 0.77
H -1.76 2.01 0.36 0.55 -0.12 0.39
H -1.44 3.08 2.60 0.58 -0.52 -0.20
H 1.68 0.22 3.47 -0.67 0.37 -0.52
H 1.33 -0.83 1.25 -1.04 1.40 0.50

Bond to hydrogen, length, relaxed length, force on H away from its neighbour:
C1–H15 1.10 1.08 -0.70
C1–H16 1.10 1.08 -0.71
C2–H17 1.05 1.09 1.21
C3–H18 1.11 1.08 -0.79
C4–H19 1.06 1.09 0.88
C8–H20 1.10 1.08 -0.67
C9–H21 1.10 1.09 -0.79
C13–H22 1.10 1.07 -0.92
C14–H23 1.15 1.08 -1.81